# Computed geometry (gas phase, Å, at the energy minimum)

26
C8H11NO4S2
O -2.6312 -1.2952 -0.7824
H -3.3613 1.0364 0.0596
C -0.0854 -0.2624 0.2217
N -2.6044 0.9052 -1.8705
C 1.6032 -1.6480 2.9041
H 1.7667 -1.6501 3.9796
C 0.7725 -0.1289 -2.0402
S -1.9201 -0.5678 -1.7798
C -0.2858 -0.3110 -1.1523
O -1.7906 -1.0270 -3.1224
H 3.2519 0.3655 0.2304
H -1.8957 2.0110 -0.1850
H 0.6745 -2.1555 2.6584
H 0.5873 -0.1930 -3.1030
C 1.2010 -0.0237 0.6931
H 2.4487 -2.0927 2.3871
C 2.0496 0.1107 -1.5475
H -3.4443 2.5240 -0.8857
H 2.8735 0.2512 -2.2318
O 2.7452 0.6705 2.6559
S 1.4720 0.0506 2.4397
O 0.2847 0.5795 3.0418
H -0.9093 -0.4078 0.9063
H -2.2480 1.4266 -2.6583
C 2.2700 0.1665 -0.1747
C -2.8247 1.6656 -0.6438

Structure: CNS(=O)(=O)c1cccc(S(C)(=O)=O)c1

20
C7H9NO2S
H 1.1796 -1.2906 2.0659
C -1.1290 0.6378 -2.0115
H 2.9029 -2.1494 0.6280
C -2.5529 -0.0766 -0.1984
C -0.0855 0.8486 -1.1161
O 0.4801 1.0723 2.6563
H -0.9841 0.8431 -3.0622
N 1.7502 -0.6691 1.5106
S 1.0427 0.7968 1.3757
C -1.5180 0.1308 0.7040
H -3.5126 -0.4239 0.1560
C -2.3572 0.1734 -1.5541
H 3.0560 -0.5482 -0.0982
C -0.2892 0.5889 0.2352
H 0.8700 1.2299 -1.4462
C 2.3550 -1.2625 0.3230
H -1.6575 -0.0345 1.7629
H 1.6189 -1.5371 -0.4363
O 1.9970 1.6565 0.7575
H -3.1664 0.0139 -2.2523

Structure: CNS(=O)(=O)c1ccccc1

26
C9H10BrNO4S
C 2.1797 0.5239 -1.6643
C -0.4885 2.1349 2.1840
H -3.3248 -0.3288 0.6031
H 2.6158 1.1546 -2.4251
Br 2.8576 -0.2649 2.3443
O -0.9626 -3.0851 -0.3678
H -1.0406 3.0030 1.8356
H -0.3730 2.1526 3.2607
C -2.2760 -0.5348 0.3863
O -0.9714 -2.2510 -2.7247
C -1.4981 0.7487 0.6063
S -0.9069 -2.0269 -1.3207
H -1.9496 -1.3081 1.0764
C 1.0774 -1.1173 0.3099
C 1.0952 -0.2856 -1.9724
H -2.2313 -0.2900 -1.6721
O -1.2206 0.9329 1.8961
H 0.6701 -0.3013 -2.9651
C 2.1512 -0.2849 0.5944
C 2.7091 0.5358 -0.3771
H 0.6604 -1.7718 1.0610
H 0.4814 2.0997 1.6942
N -2.1572 -1.0216 -0.9751
H 3.5476 1.1703 -0.1309
C 0.5541 -1.0947 -0.9793
O -1.1988 1.5103 -0.2778

Structure: COC(=O)CNS(=O)(=O)c1cccc(Br)c1

26
C9H10ClNO4S
Cl -0.2174 4.6108 1.6775
H 3.0595 0.1369 1.0100
H 3.9814 2.4236 0.6731
N 0.1704 -1.2396 0.1518
O -0.7128 -2.9923 -1.6698
H -1.9662 -2.7407 -3.9761
S 0.4390 -0.7597 1.6882
H -2.9802 -3.6011 -2.8036
C 1.0976 0.8635 1.4766
O -0.8049 -0.6134 2.3766
C -2.7794 -2.6378 -3.2634
C -1.3692 -1.9930 -1.5263
C 0.2641 1.9595 1.6564
C 0.7971 3.2279 1.4622
O 1.4743 -1.6066 2.1812
H 2.5142 4.4024 0.9660
H -3.6673 -2.2469 -3.7447
H -1.9243 -0.9641 0.2429
C 2.9439 2.2891 0.9419
O -2.4342 -1.6724 -2.2582
H 0.5107 -2.1784 -0.0231
C 2.1270 3.4043 1.1059
C 2.4357 1.0109 1.1242
H -0.7642 1.8247 1.9560
H -1.0928 0.0369 -0.9498
C -1.1020 -0.9445 -0.4755

Structure: COC(=O)CNS(=O)(=O)c1cccc(Cl)c1

26
C9H11NO4S
H -0.5003 1.9870 -1.4824
O 0.3106 -1.1151 -1.6075
C 0.9921 -1.4791 2.0877
H -1.9643 -1.8767 -0.5993
C -0.3786 0.8543 1.4106
C 1.6440 -0.4842 1.3724
H 0.0797 1.4574 -3.0488
O -1.7278 -0.1797 -1.7651
H 2.6781 -0.5931 1.0788
H -0.8451 -2.0945 3.0111
C 0.1307 1.2540 -1.9784
N 1.4990 1.4053 -1.5231
H 1.5220 -2.3814 2.3560
H -1.9787 -2.1583 -2.3504
C -1.0238 -0.1513 2.1227
C -0.3944 -0.1492 -1.7504
H -3.3650 -1.3419 -1.5734
H 2.0789 0.6012 -1.7321
H -0.8844 1.7751 1.1586
S 1.7318 1.8928 0.0294
C -0.3411 -1.3160 2.4560
C -2.2912 -1.4834 -1.5585
O 0.9945 3.1031 0.1863
C 0.9491 0.6738 1.0356
O 3.1379 1.8192 0.2418
H -2.0536 -0.0191 2.4224

Structure: COC(=O)CNS(=O)(=O)c1ccccc1

35
C12H17NO4S
O -1.0798 1.5572 3.8624
H -0.2584 -1.1992 -1.3087
C -1.8618 1.9545 4.9951
H -1.2118 2.1923 5.8326
H 2.7134 -2.2671 1.9323
C 0.4793 0.8895 1.7201
H -1.9526 -0.4140 -2.9948
H -2.5388 1.1556 5.2844
C -0.5264 0.0414 -4.5283
O 2.4126 1.1648 -1.5686
C 1.2766 0.5105 0.6457
H -0.4398 1.1023 -4.3030
O -0.3158 -0.1506 5.1018
H -0.1207 1.7851 1.6626
C -0.3274 0.4688 4.0672
S 1.2225 1.4622 -0.8424
H -2.4121 2.8307 4.6740
C 1.2893 -1.0275 2.9467
C 2.0850 -0.6200 0.7110
C -0.9579 -0.7534 -3.3041
H 0.4466 -0.3080 -4.8782
H 1.2782 -1.6090 3.8571
C -0.0045 -0.5293 -2.1372
C 2.0853 -1.3906 1.8695
O 0.8527 2.7941 -0.4936
C -1.0337 -2.2427 -3.6129
H -1.7259 -2.4318 -4.4322
N -0.0243 0.8675 -1.7073
H -1.3672 -2.8164 -2.7480
H -1.2409 -0.0840 -5.3410
H -0.0535 -2.6185 -3.9117
H 1.0154 -0.7522 -2.4526
H -0.9083 1.1961 -1.3426
C 0.4894 0.1128 2.8746
H 2.7151 -0.8712 -0.1298

Structure: COC(=O)c1cccc(S(=O)(=O)NCC(C)C)c1